**Proton affinities, calculated (gas phase, 298.15 K, machine-learned potential, ±0.02 eV)**

**CCCC(=O)CC(=O)O**

{"ion_formed": "CCCC(=[OH+])CC(=O)O", "atom": "O", "proton_affinity_ev": 8.927}

**CC(C)(C)C(O)C(=O)OCC1CC1**

{"ion_formed": "CC(C)(C)C(O)C(=[OH+])OCC1CC1", "atom": "O", "proton_affinity_ev": 9.018}
{"ion_formed": "CC(C)(C)C(O)C(=O)[OH+]CC1CC1", "atom": "O", "proton_affinity_ev": 8.343}

**CC(=O)Oc1nccc(N(C)C)n1**

{"ion_formed": "CC(=O)Oc1nc(N(C)C)cc[nH+]1", "atom": "N", "proton_affinity_ev": 10.246}
{"ion_formed": "CC(=O)Oc1nccc(N(C)C)[nH+]1", "atom": "N", "proton_affinity_ev": 9.917}
{"ion_formed": "CC(=O)Oc1nccc([NH+](C)C)n1", "atom": "N", "proton_affinity_ev": 9.229}

**CS(=O)(=O)c1cccc(C(=O)CC#N)c1**

{"ion_formed": "CS(=O)(=[OH+])c1cccc(C(=O)CC#N)c1", "atom": "O", "proton_affinity_ev": 8.565}
{"ion_formed": "CS(=O)(=O)c1cccc(C(=[OH+])CC#N)c1", "atom": "O", "proton_affinity_ev": 8.272}
{"ion_formed": "CS(=O)(=O)c1cccc(C(=O)CC#[NH+])c1", "atom": "N", "proton_affinity_ev": 8.191}